A distorted molecule, computed forces (hartree/bohr, ±0.00018) and positions (bohr). Atoms in the order of the SMILES, hydrogens last

# COC(=O)C[C@H](O)c1ccc(F)cc1

Energy above the relaxed shape: 0.0540 hartree

{"atoms": ["C", "O", "C", "O", "C", "C", "O", "C", "C", "C", "C", "F", "C", "C", "H", "H", "H", "H", "H", "H", "H", "H", "H", "H", "H"],
 "forces": [[-0.0422, -0.0122, -0.0053], [-0.0107, -0.014, -0.0034], [-0.0594, 0.0522, 0.0317], [0.0822, -0.0278, -0.0217], [-0.047, -0.0298, -0.0052], [0.0058, 0.0513, 0.0258], [-0.0332, -0.0399, 0.0062], [0.014, -0.0207, 0.0041], [-0.024, 0.0449, -0.0691], [0.0757, -0.0244, 0.0962], [0.0242, 0.0247, -0.0018], [-0.0317, -0.0288, -0.0018], [-0.0039, -0.0128, 0.0053], [-0.0039, 0.0365, -0.0321], [0.0187, 0.0071, -0.0351], [0.0251, -0.0028, 0.0332], [0.0013, 0.0092, 0.0065], [0.0279, -0.0146, 0.0184], [0.0096, 0.0087, -0.0258], [-0.0021, -0.0105, -0.005], [0.0166, 0.0285, -0.0117], [0.0049, -0.0266, 0.0342], [-0.0451, 0.0078, -0.0446], [-0.0105, 0.0028, -0.012], [0.0076, -0.0085, 0.0132]],
 "positions": [[-3.465, -8.109, -1.024], [-1.595, -6.147, -0.927], [-2.508, -3.889, -0.532], [-4.833, -3.343, -0.061], [-0.413, -1.844, -0.543], [-1.345, 0.551, 0.52], [-3.299, 1.649, -0.911], [0.744, 2.52, 0.69], [2.627, 2.383, 2.608], [4.529, 4.147, 2.345], [4.741, 5.942, 0.524], [6.766, 7.667, 0.606], [2.961, 6.083, -1.323], [1.0, 4.254, -1.221], [-4.492, -8.344, 0.896], [-4.93, -7.703, -2.619], [-2.508, -9.868, -1.562], [1.167, -2.512, 0.417], [0.072, -1.664, -2.466], [-1.967, 0.369, 2.503], [-4.633, 0.301, -0.674], [2.356, 1.168, 4.095], [6.211, 4.041, 3.947], [3.259, 7.525, -2.704], [-0.429, 4.441, -2.73]]}